## Geometry (calculated, isolated molecules, Å, at the energy minimum)

38
C13H19N2O2PS
C -0.3549 0.4125 -1.7160
N -1.7444 -0.8044 2.6661
H -2.1256 1.5670 -1.1442
H 3.8860 0.8334 -1.6000
C -0.6905 -1.6714 2.6196
H -0.9602 2.4194 -2.1284
C 1.0824 0.5831 -1.1956
H -0.0201 3.2787 -0.2101
H 3.1953 -2.0028 -2.9728
H 0.7615 0.6322 0.9445
O -0.5344 -2.1917 -1.6967
C 3.7724 0.0429 -0.8548
C 2.3667 -1.3060 -2.8480
H 3.8156 0.4823 0.1407
H 0.4488 -2.5072 0.9272
H 1.8137 1.9144 0.3699
C -0.3464 -1.8911 1.3062
C -1.0597 1.7145 -1.3040
C 0.9196 1.3412 0.1305
C -2.4363 -0.3682 3.8650
C -1.2359 -1.1255 0.5234
C -3.1737 0.4267 1.1561
S -1.2634 -1.0520 -1.2182
H 1.5527 1.2618 -1.9191
H 2.5630 -0.4180 -3.4529
C -2.0994 -0.4671 1.3895
N -4.0412 1.1876 1.0440
H -0.3742 0.2636 -2.7988
H -1.8219 -0.6186 4.7239
H -0.2729 -2.0661 3.5289
H -2.5892 0.7073 3.8316
H 1.4566 -1.7940 -3.1899
C -0.3167 2.2424 -0.0581
O -2.6255 -0.8441 -1.6147
H 4.6084 -0.6500 -0.9488
H -3.4009 -0.8637 3.9502
H -0.9571 2.2236 0.8224
P 2.2017 -0.8931 -1.0687

Structure: Cn1ccc(S(=O)(=O)[C@H]2CCC[C@H]2P(C)C)c1C#N

32
C13H13FN2O2S
H 4.7781 -2.8421 -0.4483
H 2.2602 0.5021 2.0152
C 4.7002 -1.9457 -1.0575
C -1.1162 1.1439 0.7566
C 3.5380 -0.8786 0.8867
H -2.9848 -0.3893 2.6829
H 5.6790 -1.4749 -1.1305
H -5.2431 -0.6582 1.8932
H 2.9743 -0.0940 -2.2183
H 4.3626 -2.2261 -2.0510
F -2.7864 -0.8223 -2.4787
C -0.9847 0.4092 -1.5642
N -4.1308 -0.7098 0.0929
C 2.2664 0.5852 -0.2195
C 2.6252 0.1270 1.0758
O 1.2182 2.8502 0.3796
C -2.9080 -0.1415 -0.2312
H -0.6772 1.6924 1.5779
C -2.2188 -0.1944 -1.4317
H -0.4650 0.3930 -2.5112
S 1.1367 1.8325 -0.6264
H -3.4315 1.3172 2.5869
C -4.6136 -0.0064 1.2937
C 2.9677 -0.1567 -1.1447
O 1.3299 2.1396 -2.0148
C -0.4421 1.0713 -0.4644
N 3.7346 -1.0465 -0.4624
H -4.7851 -0.8131 -0.6662
C -3.3166 0.4033 2.0093
H -5.1842 0.8856 1.0179
H 4.0690 -1.4887 1.5960
C -2.3521 0.5356 0.8565

Structure: Cn1ccc(S(=O)(=O)c2cc(F)c3c(c2)CCN3)c1